Calculated geometry and vibrations (isolated molecules, Å, at the energy minimum):

CC(=O)Oc1nc(C(C)=O)cs1, C7H7NO3S:

19
C7H7NO3S
O -0.63 1.09 -2.35
N 0.13 -0.19 0.48
C 0.73 -1.42 0.66
H 0.36 -3.52 0.15
C -0.97 -0.34 -0.17
O 2.53 -2.63 1.54
C 0.06 -2.49 0.12
C -2.46 2.56 -1.74
H -2.33 3.22 -0.88
H -3.48 2.20 -1.73
C 2.64 -0.27 1.89
H 2.80 0.42 1.06
S -1.37 -1.96 -0.63
H -2.25 3.09 -2.66
H 3.58 -0.51 2.38
C -1.52 1.40 -1.61
O -1.82 0.68 -0.47
C 2.02 -1.54 1.38
H 1.96 0.22 2.58

Vibrational wavenumbers, cm⁻¹: 28, 55, 59, 93, 100, 131, 166, 173, 305, 314, 347, 374, 498, 508, 562, 572, 586, 616, 678, 694, 787, 800, 860, 890, 935, 990, 1027, 1046, 1072, 1090, 1206, 1234, 1251, 1356, 1399, 1410, 1467, 1476, 1480, 1486, 1528, 1552, 1752, 1850, 3054, 3070, 3126, 3146, 3172, 3188, 3266
Zero-point energy: 351.9 kJ/mol
Entropy at 298.15 K (vibrations below 60 cm^-1 counted as 60): 466.2 J/(mol K)
Rotational constants (GHz): 1.634, 0.487, 0.407

CC(=O)Oc1nc(C(C)C)cs1, C8H11NO2S:

23
C8H11NO2S
C -0.20 -0.80 0.87
H -2.15 -2.05 4.68
H 2.51 1.99 -0.95
S 0.80 -2.17 0.53
H 1.75 2.91 -2.26
C 0.76 -0.12 -0.98
C 1.35 -1.34 -0.87
C 0.99 0.89 -2.06
H -1.86 -0.32 4.34
C 1.57 2.18 -1.47
H -3.11 -1.19 3.45
O -0.49 -2.68 2.83
N -0.13 0.18 0.03
H 1.73 0.46 -2.75
H 2.08 -1.79 -1.53
H 0.86 2.61 -0.76
O -1.04 -0.68 1.93
H -0.69 0.26 -3.28
C -2.13 -1.29 3.91
H -1.05 1.56 -2.14
H -0.12 1.90 -3.61
C -0.30 1.17 -2.82
C -1.13 -1.67 2.87

Vibrational wavenumbers, cm⁻¹: 42, 53, 69, 94, 122, 132, 190, 227, 259, 297, 305, 334, 367, 373, 458, 568, 569, 596, 603, 704, 715, 726, 754, 843, 898, 933, 935, 977, 1001, 1031, 1072, 1096, 1140, 1143, 1208, 1241, 1259, 1343, 1346, 1373, 1399, 1412, 1419, 1480, 1486, 1493, 1499, 1507, 1513, 1534, 1586, 1818, 3036, 3038, 3043, 3068, 3113, 3116, 3121, 3125, 3144, 3187, 3248
Zero-point energy: 477.2 kJ/mol
Entropy at 298.15 K (vibrations below 60 cm^-1 counted as 60): 471.7 J/(mol K)
Rotational constants (GHz): 1.826, 0.447, 0.390

CC(=O)c1csc(C(C)=O)n1, C7H7NO2S:

18
C7H7NO2S
H 2.23 2.75 1.95
C 2.23 1.10 0.62
H 0.79 2.65 0.90
N 0.10 0.01 -0.01
C 1.51 2.08 1.49
C 1.40 0.10 -0.09
H -2.47 -0.54 0.98
C 0.63 -1.72 -1.45
C -0.35 -1.03 -0.78
C -1.80 -1.35 -0.87
O 3.44 1.10 0.47
H -3.75 -0.84 -0.23
S 2.16 -1.07 -1.11
H 0.94 1.55 2.25
H -2.64 0.55 -0.38
C -2.74 -0.49 -0.07
O -2.17 -2.27 -1.56
H 0.48 -2.56 -2.11

Vibrational wavenumbers, cm⁻¹: 51, 63, 109, 112, 128, 131, 209, 214, 321, 344, 415, 461, 532, 545, 593, 622, 630, 689, 727, 824, 868, 926, 949, 988, 1045, 1047, 1082, 1099, 1245, 1307, 1349, 1397, 1403, 1465, 1466, 1475, 1476, 1494, 1523, 1750, 1753, 3054, 3057, 3125, 3130, 3172, 3174, 3262
Zero-point energy: 339.7 kJ/mol
Entropy at 298.15 K (vibrations below 60 cm^-1 counted as 60): 442.3 J/(mol K)
Rotational constants (GHz): 1.860, 0.636, 0.477